**Computed conformers (gas phase, atoms numbered as in the SMILES, hydrogens last, ±0.004 eV)**

C[P@@](CN)N(C(=O)[C@@H]1CO[C@H]([Si](C)(C)C)C1)c1nnn[nH]1:

conformer,shape,energy above the lowest (eV)
1,C1-P2-C3-N4 2°; P2-C3-N4-H27 76°; C1-P2-N5-C6 123°; P2-N5-C6-O7 -174°; N5-C6-C8-C9 -78°; hydrogen bond N4-H···N18 2.19 Å; hydrogen bond N21-H···O7 1.96 Å,0.000
2,C1-P2-C3-N4 -82°; P2-C3-N4-H27 164°; C1-P2-N5-C6 129°; P2-N5-C6-O7 -175°; N5-C6-C8-C9 -172°; hydrogen bond N21-H···O7 1.96 Å,0.016
3,C1-P2-C3-N4 0°; P2-C3-N4-H27 -165°; C1-P2-N5-C6 125°; P2-N5-C6-O7 179°; N5-C6-C8-C9 -161°; hydrogen bond N4-H···N18 2.21 Å; hydrogen bond N21-H···O7 1.96 Å,0.044
4,C1-P2-C3-N4 -64°; P2-C3-N4-H27 -149°; C1-P2-N5-C6 128°; P2-N5-C6-O7 -179°; N5-C6-C8-C9 -77°; hydrogen bond N21-H···O7 1.95 Å,0.061
5,C1-P2-C3-N4 60°; P2-C3-N4-H27 72°; C1-P2-N5-C6 143°; P2-N5-C6-O7 -171°; N5-C6-C8-C9 -85°; hydrogen bond N21-H···O7 1.96 Å,0.133

C[P@@](CN)N(C(=O)[C@H]1CO[C@H]([Si](C)(C)C)C1)c1nnn[nH]1:

conformer,shape,energy above the lowest (eV)
1,C1-P2-C3-N4 173°; P2-C3-N4-H27 -167°; C1-P2-N5-C6 133°; P2-N5-C6-O7 172°; N5-C6-C8-C9 84°; hydrogen bond N21-H···O7 1.95 Å,0.000
2,C1-P2-C3-N4 1°; P2-C3-N4-H27 77°; C1-P2-N5-C6 121°; P2-N5-C6-O7 -176°; N5-C6-C8-C9 164°; hydrogen bond N4-H···N18 2.20 Å; hydrogen bond N21-H···O7 1.96 Å,0.016
3,C1-P2-C3-N4 -82°; P2-C3-N4-H27 162°; C1-P2-N5-C6 125°; P2-N5-C6-O7 177°; N5-C6-C8-C9 81°; hydrogen bond N21-H···O7 1.96 Å,0.021

C[P@@](CN)N1CCC[C@@H]1NCC(=O)O[Si](C)(C)C:

conformer,shape,energy above the lowest (eV)
1,C1-P2-C3-N4 176°; P2-C3-N4-H24 -61°; C1-P2-N5-C6 -39°; C8-C9-N10-C11 -65°; C9-N10-C11-C12 -133°; hydrogen bond N10-H···O13 2.20 Å,0.000
2,C1-P2-C3-N4 46°; P2-C3-N4-H24 -165°; C1-P2-N5-C6 169°; C8-C9-N10-C11 -160°; C9-N10-C11-C12 75°,0.044
3,C1-P2-C3-N4 165°; P2-C3-N4-H24 -73°; C1-P2-N5-C6 -45°; C8-C9-N10-C11 81°; C9-N10-C11-C12 168°,0.065
4,C1-P2-C3-N4 173°; P2-C3-N4-H24 -58°; C1-P2-N5-C6 -53°; C8-C9-N10-C11 -63°; C9-N10-C11-C12 -74°,0.089
5,C1-P2-C3-N4 171°; P2-C3-N4-H24 60°; C1-P2-N5-C6 160°; C8-C9-N10-C11 88°; C9-N10-C11-C12 166°,0.151

C[P@@](CN)N1CCC[C@H]1NCC(=O)O[Si](C)(C)C:

conformer,shape,energy above the lowest (eV)
1,C1-P2-C3-N4 170°; P2-C3-N4-H24 -56°; C1-P2-N5-C6 -59°; C8-C9-N10-C11 70°; C9-N10-C11-C12 103°,0.000
2,C1-P2-C3-N4 169°; P2-C3-N4-H24 60°; C1-P2-N5-C6 -56°; C8-C9-N10-C11 171°; C9-N10-C11-C12 69°,0.005
3,C1-P2-C3-N4 48°; P2-C3-N4-H24 80°; C1-P2-N5-C6 106°; C8-C9-N10-C11 -80°; C9-N10-C11-C12 -75°; hydrogen bond N4-H···O13 2.11 Å,0.027
4,C1-P2-C3-N4 -77°; P2-C3-N4-H24 -50°; C1-P2-N5-C6 -62°; C8-C9-N10-C11 74°; C9-N10-C11-C12 91°,0.036
5,C1-P2-C3-N4 172°; P2-C3-N4-H24 -65°; C1-P2-N5-C6 93°; C8-C9-N10-C11 -78°; C9-N10-C11-C12 81°,0.058

C[P@@](CN)c1[nH]c(S(C)(=O)=O)c(Cl)c1C(=O)O:

conformer,shape,energy above the lowest (eV)
1,C1-P2-C3-N4 170°; P2-C3-N4-H23 176°; C1-P2-C5-N6 -121°; N6-C7-S8-C9 -115°; C12-C14-C15-O16 -174°; hydrogen bond N6-H···N4 1.98 Å,0.000
2,C1-P2-C3-N4 53°; P2-C3-N4-H23 -64°; C1-P2-C5-N6 -97°; N6-C7-S8-C9 114°; C12-C14-C15-O16 165°; hydrogen bond N6-H···N4 1.97 Å,0.015
3,C1-P2-C3-N4 51°; P2-C3-N4-H23 -64°; C1-P2-C5-N6 -92°; N6-C7-S8-C9 -115°; C12-C14-C15-O16 -17°; hydrogen bond N6-H···N4 1.94 Å,0.063
4,C1-P2-C3-N4 50°; P2-C3-N4-H23 -66°; C1-P2-C5-N6 -91°; N6-C7-S8-C9 115°; C12-C14-C15-O16 -16°; hydrogen bond N6-H···N4 1.95 Å,0.070
5,C1-P2-C3-N4 171°; P2-C3-N4-H23 176°; C1-P2-C5-N6 -123°; N6-C7-S8-C9 -108°; C12-C14-C15-O16 -172°; hydrogen bond N6-H···N4 1.96 Å,0.072

C[P@@](CN)c1[nH]c(S)cc1SCc1cnnnc1:

conformer,shape,energy above the lowest (eV)
1,C1-P2-C3-N4 47°; P2-C3-N4-H24 -70°; C1-P2-C5-N6 -77°; N6-C7-S8-H27 86°; C9-C10-S11-C12 -81°; hydrogen bond N6-H···N4 2.02 Å,0.000
2,C1-P2-C3-N4 48°; P2-C3-N4-H24 178°; C1-P2-C5-N6 -77°; N6-C7-S8-H27 -89°; C9-C10-S11-C12 67°; hydrogen bond N6-H···N4 2.01 Å,0.082
3,C1-P2-C3-N4 54°; P2-C3-N4-H24 71°; C1-P2-C5-N6 -7°; N6-C7-S8-H27 91°; C9-C10-S11-C12 101°,0.199
4,C1-P2-C3-N4 169°; P2-C3-N4-H24 -69°; C1-P2-C5-N6 139°; N6-C7-S8-H27 86°; C9-C10-S11-C12 57°,0.239
5,C1-P2-C3-N4 164°; P2-C3-N4-H24 -42°; C1-P2-C5-N6 128°; N6-C7-S8-H27 97°; C9-C10-S11-C12 85°,0.246